Enthalpies of isomers, calculated (isolated molecules, 298.15 K, machine-learned potential, ±1 kJ/mol)

C9H15BrN4

isomer: ΔH relative to the lowest isomer listed (kJ/mol)
Br[C@@H]1CNC[C@@H](CNc2ncc[nH]2)C1: 0
Br[C@@H]1CNC[C@H](CNc2ncc[nH]2)C1: 11

C8H10N2O

N/C=C(\O)Cc1ccncc1: 0
N/C=C(/O)Cc1ccncc1: 21

C12H20N2O4

NC[C@@H]1C[C@@H]([N+](=O)[O-])[C@@H]2CCCC[C@@]12OCC=O: 0
NC[C@@H]1C[C@@H]([N+](=O)[O-])[C@@H]2CCCC[C@]12OCC=O: 5
NC[C@@H]1C[C@@H]([N+](=O)[O-])[C@H]2CCCC[C@@]12OCC=O: 5
NC[C@@H]1C[C@H]([N+](=O)[O-])[C@@H]2CCCC[C@@]12OCC=O: 16

C9H13NO4S

C=C[C@@H]1SC[C@@H](C)[C@@H]2OOC[C@]12[N+](=O)[O-]: 0
C=C[C@@H]1SC[C@H](C)[C@H]2OOC[C@@]12[N+](=O)[O-]: 4
C=C[C@@H]1SC[C@@H](C)[C@H]2OOC[C@@]12[N+](=O)[O-]: 12
C=C[C@@H]1SC[C@@H](C)[C@@H]2OOC[C@@]12[N+](=O)[O-]: 28

C12H10ClF3O

O=C1[C@@H](c2ccc(Cl)cc2)CC[C@@H]1C(F)(F)F: 0
O=C1[C@H](C(F)(F)F)CC[C@@H]1c1ccc(Cl)cc1: 0

C12H18O3

COCC[C@@H](O)[C@H](O)c1ccc(C)cc1: 0
COCC[C@@H](O)[C@@H](O)c1ccc(C)cc1: 1